Calculated geometry (gas phase, Å, at the energy minimum)

42
C15H23N3O
N -1.3614 1.1076 4.7593
C 0.4936 0.4262 -1.4065
H -2.0658 -0.8278 4.5470
C -0.9202 2.1693 4.0966
N -1.9329 -1.0337 1.8142
H -3.7515 -3.3023 0.9124
H -2.2809 -4.1831 1.3051
C 0.2591 1.7297 -2.1670
H -1.8128 0.9281 0.0326
H 3.6329 0.7215 -0.4476
C -1.1301 1.2314 2.0366
C -1.7047 0.0438 4.0273
C -0.9464 1.3465 0.5526
C 2.4166 -0.4522 -3.0611
H -0.3569 -1.5708 -1.3565
H 2.2718 -1.4610 -3.4423
O -2.6293 -2.5757 3.3445
C -0.5099 -0.6251 -1.8832
H 2.0016 -1.0385 -1.0303
H 0.4429 -0.3134 0.6066
H 2.0425 0.2623 -3.7939
C 0.3496 0.6559 0.1051
H 0.4501 1.6039 -3.2323
H -0.7753 2.0564 -2.0598
H 4.4651 0.4953 -3.2628
H -2.2347 -2.8747 0.1031
H -1.5420 -0.3029 -1.7317
C -2.6751 -3.2057 1.0417
H -0.3868 -0.8176 -2.9496
H -1.7782 -0.9053 0.8303
C 1.8980 -0.1335 -1.6386
C 3.1592 0.7370 -1.4268
H -0.9112 2.4062 0.3111
H 1.1870 1.2617 0.4603
C -1.6010 0.0525 2.6369
N -0.7889 2.2864 2.7750
H 4.3702 -0.9158 -2.1940
H 2.9819 1.7711 -1.7212
H 0.8993 2.5309 -1.7976
C -2.4137 -2.2632 2.1920
C 3.8268 -0.0524 -2.5739
H -0.6383 3.0307 4.6864

Structure: CC(=O)Nc1cncnc1CCC(C)(C)C1CCC1